## Calculated geometry and vibrations (gas phase, Å, at the energy minimum)

### Nc1ccc(F)cn1, C5H5FN2

Vibrational wavenumbers, cm⁻¹: 144, 329, 348, 366, 434, 438, 486, 510, 594, 648, 756, 780, 835, 875, 933, 965, 1035, 1088, 1139, 1265, 1278, 1331, 1341, 1440, 1535, 1634, 1642, 1669, 3194, 3197, 3218, 3579, 3694
Zero-point energy: 2.648 eV
Entropy at 298.15 K (vibrations below 60 cm^-1 counted as 60): 332.3 J/(mol K)
Rotational constants (GHz): 5.787, 1.513, 1.201

13
Nc1ccc(F)cn1 C5H5FN2
F -1.7309 -1.3042 2.2232
C 0.6909 0.4036 -0.5298
C 0.4049 -0.6338 1.4916
C -0.6842 0.3436 -0.8044
H -2.5879 -0.3149 -0.0355
N 1.2228 -0.0780 0.5907
H 1.3005 1.0009 -2.3762
H -1.0763 0.7527 -1.7242
H 2.5248 0.7894 -1.2412
H 0.8504 -1.0198 2.3981
N 1.5617 1.0286 -1.4065
C -1.5228 -0.2388 0.1251
C -0.9540 -0.7295 1.2889

### C#CCCC(=O)C[SiH3], C6H10OSi

Vibrational wavenumbers, cm⁻¹: 40, 63, 79, 102, 135, 161, 242, 332, 362, 497, 520, 521, 544, 647, 652, 667, 714, 801, 838, 891, 940, 965, 966, 969, 1022, 1048, 1096, 1147, 1200, 1213, 1311, 1318, 1405, 1450, 1463, 1483, 1759, 2177, 2251, 2264, 2279, 3037, 3056, 3068, 3075, 3111, 3123, 3464
Zero-point energy: 3.749 eV
Entropy at 298.15 K (vibrations below 60 cm^-1 counted as 60): 423.0 J/(mol K)
Rotational constants (GHz): 3.611, 0.697, 0.631

18
C#CCCC(=O)C[SiH3] C6H10OSi
H 0.9820 0.2600 0.2855
H -0.1284 0.6604 2.7411
C -1.5747 1.2321 0.4702
H -1.9637 2.1898 3.0142
H 0.2775 -1.5147 -2.1091
H 0.5914 0.8455 -1.3097
C -1.0637 0.0248 -0.2640
H -2.3878 -0.1658 2.7016
O -1.7861 -0.9105 -0.5362
C 3.4604 -1.2311 -1.8093
C 2.2850 -1.2791 -1.5465
H -2.6142 1.4028 0.1910
H 4.4942 -1.2046 -2.0483
C 0.8625 -1.3006 -1.2156
H 0.6574 -2.1110 -0.5167
H -0.9840 2.1176 0.2317
Si -1.5155 0.9613 2.3338
C 0.4077 0.0230 -0.6138

### CS[C@H]1C[C@@H](C(=O)O)CCC1=O, C8H12O3S

Vibrational wavenumbers, cm⁻¹: 31, 56, 83, 113, 132, 166, 177, 197, 249, 280, 315, 369, 376, 449, 488, 558, 603, 637, 697, 730, 741, 762, 823, 841, 903, 938, 978, 983, 999, 1009, 1072, 1086, 1110, 1134, 1144, 1187, 1225, 1249, 1283, 1296, 1313, 1342, 1351, 1357, 1370, 1375, 1428, 1473, 1478, 1496, 1500, 1511, 1780, 1817, 3003, 3030, 3032, 3043, 3047, 3060, 3108, 3112, 3124, 3136, 3162, 3770
Zero-point energy: 5.312 eV
Entropy at 298.15 K (vibrations below 60 cm^-1 counted as 60): 465.6 J/(mol K)
Rotational constants (GHz): 1.487, 0.479, 0.390

24
CS[C@H]1C[C@@H](C(=O)O)CCC1=O C8H12O3S
H -1.6225 0.2496 0.6681
C -0.6999 -2.6381 -2.6305
H 0.0037 -2.1212 -3.2806
H 0.8881 1.7978 -0.0948
H -0.1824 -3.3397 -1.9839
O 0.3117 -2.6391 0.3170
O -0.5545 2.6903 2.5550
C -0.8934 0.6070 -0.0647
C 1.5675 -0.6929 0.9090
H -1.4192 -3.1715 -3.2471
H -1.2368 4.2172 1.0155
H 2.3111 -0.3446 0.1858
H 0.3971 -0.2204 -1.5647
H -1.4203 1.2460 -0.7712
C 0.9626 0.5096 1.6350
C 0.5026 -1.4574 0.1544
O -0.8301 3.5162 0.4906
H 1.7445 1.0785 2.1362
C -0.3064 -0.5965 -0.8123
H 2.0554 -1.3774 1.5989
H 0.2756 0.1697 2.4112
C -0.4150 2.5766 1.3661
C 0.2043 1.3974 0.6595
S -1.6437 -1.4572 -1.6522

### Fc1ccc(C2=C[C@H](Cc3ccccc3)C2)cc1, C17H15F

Vibrational wavenumbers, cm⁻¹: 25, 27, 32, 58, 90, 112, 128, 213, 260, 288, 343, 356, 387, 411, 418, 440, 456, 479, 508, 539, 589, 618, 629, 643, 711, 724, 752, 812, 823, 828, 831, 839, 859, 859, 899, 926, 931, 958, 976, 985, 987, 1004, 1005, 1019, 1032, 1050, 1056, 1094, 1096, 1111, 1136, 1171, 1174, 1180, 1198, 1205, 1228, 1235, 1261, 1265, 1304, 1318, 1326, 1331, 1343, 1359, 1374, 1443, 1478, 1487, 1490, 1532, 1546, 1631, 1632, 1650, 1654, 1668, 3027, 3041, 3044, 3078, 3098, 3166, 3168, 3184, 3186, 3187, 3191, 3194, 3206, 3215, 3216
Zero-point energy: 7.317 eV
Entropy at 298.15 K (vibrations below 60 cm^-1 counted as 60): 517.1 J/(mol K)
Rotational constants (GHz): 1.372, 0.144, 0.134

33
Fc1ccc(C2=C[C@H](Cc3ccccc3)C2)cc1 C17H15F
H 0.6299 1.0018 2.2690
H 1.2756 -0.6364 2.5280
C 2.7064 0.4710 -0.0377
H -5.2929 -2.6119 0.3263
H 2.3447 0.0252 -2.1086
H 3.3803 1.0165 1.9239
H -2.4120 1.0655 -1.2772
H 5.6414 1.7385 1.1584
H -3.5420 -1.6838 1.7942
C -3.6738 -1.2872 0.7950
C 4.3149 0.8024 -1.8210
H 4.6025 0.7536 -2.8607
C -1.7527 0.2760 1.2413
C 0.7873 0.0238 1.8105
F 6.4341 1.6660 -1.2945
H -1.5147 1.3069 0.9686
H -5.6101 -1.7032 -1.9557
H 0.0328 -0.7083 -1.1901
C -4.8411 -1.2996 -1.3125
H -4.1642 0.1420 -2.7512
C -2.8516 -0.2474 0.3592
C 3.0608 0.4002 -1.3902
C -3.0407 0.2562 -0.9274
C -4.0282 -0.2637 -1.7584
C 3.6432 0.9564 0.8764
C 4.9070 1.3629 0.4618
H -2.0841 0.2802 2.2825
C -0.4873 -0.5662 1.1255
C 1.3905 0.0484 0.4200
H -0.7001 -1.5949 1.4263
C 5.2165 1.2766 -0.8813
C 0.2891 -0.4574 -0.1696
C -4.6615 -1.8104 -0.0311

### CC(=O)NCCOc1ccccc1, C10H13NO2

Vibrational wavenumbers, cm⁻¹: 23, 39, 46, 50, 83, 154, 174, 233, 243, 329, 419, 420, 427, 460, 503, 516, 606, 615, 622, 661, 703, 765, 791, 832, 868, 899, 941, 977, 983, 997, 1012, 1016, 1047, 1061, 1096, 1112, 1136, 1156, 1171, 1195, 1262, 1277, 1286, 1322, 1334, 1360, 1400, 1409, 1425, 1469, 1481, 1492, 1495, 1517, 1536, 1554, 1638, 1653, 1747, 3021, 3058, 3072, 3087, 3140, 3140, 3152, 3184, 3191, 3204, 3212, 3223, 3662
Zero-point energy: 5.913 eV
Entropy at 298.15 K (vibrations below 60 cm^-1 counted as 60): 475.9 J/(mol K)
Rotational constants (GHz): 1.829, 0.335, 0.328

26
CC(=O)NCCOc1ccccc1 C10H13NO2
C 2.3639 0.5251 0.1544
H -1.2601 2.1734 -0.2427
H 2.1566 -1.5758 0.0606
C -1.1653 0.4256 1.0176
C -3.1870 1.6285 0.5222
H 1.5513 -2.3793 -2.9514
C -1.8086 1.4768 0.3715
C -1.8964 -0.4628 1.8079
C 2.5487 -0.8901 -1.8197
H 3.0075 1.2051 -0.3987
C 0.9509 1.0607 0.1396
H -1.3731 -1.2697 2.3002
H 0.9218 2.0732 0.5519
H 2.7202 0.4520 1.1803
C -3.9198 0.7514 1.3062
H 2.4680 -3.0540 -1.5907
H -3.8214 -0.9892 2.5645
C 2.4652 -2.2924 -2.3670
O 0.1730 0.1838 0.9401
N 2.4594 -0.7773 -0.4659
H 3.3059 -2.4531 -3.0368
C -3.2637 -0.2972 1.9494
O 2.6961 0.0805 -2.5424
H -3.6815 2.4459 0.0167
H 0.5749 1.0802 -0.8855
H -4.9864 0.8787 1.4178

### N#CCCC(=O)CC=O, C6H7NO2

Vibrational wavenumbers, cm⁻¹: 47, 52, 82, 105, 140, 182, 243, 349, 365, 468, 523, 552, 705, 730, 800, 852, 930, 951, 994, 1049, 1080, 1148, 1194, 1237, 1306, 1315, 1338, 1409, 1420, 1450, 1465, 1479, 1772, 1788, 2300, 2957, 3040, 3046, 3084, 3098, 3105, 3132
Zero-point energy: 3.303 eV
Entropy at 298.15 K (vibrations below 60 cm^-1 counted as 60): 413.6 J/(mol K)
Rotational constants (GHz): 3.127, 0.813, 0.712

16
N#CCCC(=O)CC=O C6H7NO2
C 0.8089 -2.1847 1.0988
H -1.4224 0.6754 0.2804
C -0.5438 0.3927 -0.3049
O 1.5915 1.0029 0.5646
H -0.4292 -0.8389 2.1628
N -2.3790 1.6626 -2.9456
H 1.2971 -0.6247 2.4582
C 0.5538 -0.8155 1.6836
H -0.0283 2.3791 -0.9756
C -0.2770 1.4112 -1.4062
C 0.6296 0.2742 0.6354
O 0.9593 -2.3976 -0.0781
H 0.5776 1.1012 -2.0048
H -0.7500 -0.5928 -0.7240
H 0.8533 -3.0061 1.8324
C -1.4414 1.5610 -2.2771